Bonds broken and formed, computed (gas phase, 298.15 K, bond dissociation enthalpies in kcal/mol, ±0.5 kcal/mol):

NCNc1ccccn1 + N -> NCN + Nc1ccccn1; broken C-N in NCNc1ccccn1 74.3, N-H in N 107.2; formed C-N in NCN 81.9, N-H in Nc1ccccn1 95.0; ΔH 181.5 - 176.9 = 4.6 kcal/mol